# Torsional profiles, calculated (isolated molecules, the rest relaxed at each angle, atoms numbered as in the SMILES, hydrogens last, ±0.1 kcal/mol)

## C#CC[C@@H]1C=N1

C2-C3-C4-C5 angle (degrees): energy (kcal/mol)
- -120: 0.3
- -60: 0.6
- 0: 0.1
- 60: 2.3
- 120: 1.3
- 180: 1.2

## CC(C)(C)c1cc(=O)[nH]c(=O)[nH]1

C1-C2-C5-C6 angle (degrees): energy (kcal/mol)
- -120: 0.0
- -60: 1.5
- 0: 0.0
- 60: 1.5
- 120: 0.0
- 180: 1.5

## O=C1CCC[C@@H]1O

C5-C6-O7-H15 angle (degrees): energy (kcal/mol)
- -120: 0.3
- -60: 3.5
- 0: 5.7
- 60: 4.6
- 120: 4.4
- 180: 1.2

## CP(C)[C@@H]1C=CC2=CC=C[C@@H]21

C1-P2-C4-C5 angle (degrees): energy (kcal/mol)
- -120: 4.2
- -60: 0.0
- 0: 6.4
- 60: 1.8
- 120: 6.5
- 180: 1.7